# Conformers (computed, gas phase, atoms numbered as in the SMILES, hydrogens last, from a machine-learned potential, ±0.1 kcal/mol)

## CS(=O)(=O)C/C=C\CS

conformer	shape	relative energy (kcal/mol)
1	C1-S2-C5-C6 -55°; S2-C5-C6-C7 -87°; C6-C7-C8-S9 117°; C7-C8-S9-H19 -70°	0.00
2	C1-S2-C5-C6 177°; S2-C5-C6-C7 94°; C6-C7-C8-S9 -114°; C7-C8-S9-H19 64°	0.54
3	C1-S2-C5-C6 63°; S2-C5-C6-C7 -122°; C6-C7-C8-S9 96°; C7-C8-S9-H19 56°	1.43
4	C1-S2-C5-C6 -66°; S2-C5-C6-C7 112°; C6-C7-C8-S9 113°; C7-C8-S9-H19 -57°	1.48

## COc1c(C#CCCO)cc(CC=O)nc1C(=O)O

conformer	shape	relative energy (kcal/mol)
1	C1-O2-C3-C4 -97°; C6-C7-C8-O9 62°; C7-C8-O9-H27 -60°; C10-C11-C12-C13 67°; C11-C12-C13-O14 -7°; hydrogen bond O19-H···N15 1.92 Å	0.00
2	C1-O2-C3-C4 -98°; C6-C7-C8-O9 -60°; C7-C8-O9-H27 62°; C10-C11-C12-C13 66°; C11-C12-C13-O14 -8°; hydrogen bond O19-H···N15 1.92 Å	0.10
3	C1-O2-C3-C4 96°; C6-C7-C8-O9 61°; C7-C8-O9-H27 -60°; C10-C11-C12-C13 101°; C11-C12-C13-O14 -128°; hydrogen bond O19-H···N15 1.93 Å	0.20
4	C1-O2-C3-C4 97°; C6-C7-C8-O9 -62°; C7-C8-O9-H27 61°; C10-C11-C12-C13 135°; C11-C12-C13-O14 136°; hydrogen bond O19-H···N15 1.94 Å	0.66
5	C1-O2-C3-C4 90°; C6-C7-C8-O9 64°; C7-C8-O9-H27 -175°; C10-C11-C12-C13 -66°; C11-C12-C13-O14 8°; hydrogen bond O19-H···N15 1.93 Å	1.18

## C=CC/C=C(\O)CCC

conformer	shape	relative energy (kcal/mol)
1	C1-C2-C3-C4 -121°; C2-C3-C4-C5 58°; C4-C5-O6-H16 -15°; C4-C5-C7-C8 -118°; C5-C7-C8-C9 62°	0.00
2	C1-C2-C3-C4 121°; C2-C3-C4-C5 -59°; C4-C5-O6-H16 15°; C4-C5-C7-C8 113°; C5-C7-C8-C9 178°	0.18
3	C1-C2-C3-C4 3°; C2-C3-C4-C5 67°; C4-C5-O6-H16 -16°; C4-C5-C7-C8 -118°; C5-C7-C8-C9 63°	0.30
4	C1-C2-C3-C4 2°; C2-C3-C4-C5 68°; C4-C5-O6-H16 -16°; C4-C5-C7-C8 114°; C5-C7-C8-C9 179°	0.32
5	C1-C2-C3-C4 -2°; C2-C3-C4-C5 -68°; C4-C5-O6-H16 15°; C4-C5-C7-C8 114°; C5-C7-C8-C9 178°	0.47

## O=S(=O)(N[C@@]1(CS)CCCC[C@H]1S)c1nsnc1OCF

conformer	shape	relative energy (kcal/mol)
1	O1-S2-N4-C5 -28°; S2-N4-C5-C6 -55°; N4-C5-C6-S7 -172°; C5-C6-S7-H25 83°; C11-C12-S13-H35 -43°; N4 on C5 axial; C6 on C5 equatorial; S13 on C12 equatorial	0.00
2	O1-S2-N4-C5 170°; S2-N4-C5-C6 -73°; N4-C5-C6-S7 -52°; C5-C6-S7-H25 -136°; C11-C12-S13-H35 63°; N4 on C5 equatorial; C6 on C5 axial; S13 on C12 axial	1.78
3	O1-S2-N4-C5 -35°; S2-N4-C5-C6 -140°; N4-C5-C6-S7 59°; C5-C6-S7-H25 88°; C11-C12-S13-H35 52°	3.53
4	O1-S2-N4-C5 28°; S2-N4-C5-C6 -73°; N4-C5-C6-S7 -60°; C5-C6-S7-H25 67°; C11-C12-S13-H35 -173°	4.22
5	O1-S2-N4-C5 -176°; S2-N4-C5-C6 75°; N4-C5-C6-S7 62°; C5-C6-S7-H25 -124°; C11-C12-S13-H35 58°	6.00

## CC(C)COC(=O)CCC(=O)O

conformer	shape	relative energy (kcal/mol)
1	C1-C2-C4-O5 59°; C2-C4-O5-C6 81°; C4-O5-C6-O7 4°; O5-C6-C8-C9 153°; C6-C8-C9-C10 -63°	0.00
2	C1-C2-C4-O5 -64°; C2-C4-O5-C6 103°; C4-O5-C6-O7 3°; O5-C6-C8-C9 162°; C6-C8-C9-C10 -65°	0.38
3	C1-C2-C4-O5 62°; C2-C4-O5-C6 -178°; C4-O5-C6-O7 0°; O5-C6-C8-C9 -166°; C6-C8-C9-C10 67°	0.40
4	C1-C2-C4-O5 178°; C2-C4-O5-C6 -84°; C4-O5-C6-O7 0°; O5-C6-C8-C9 166°; C6-C8-C9-C10 -67°	0.47
5	C1-C2-C4-O5 61°; C2-C4-O5-C6 87°; C4-O5-C6-O7 3°; O5-C6-C8-C9 30°; C6-C8-C9-C10 60°	1.14

## C[Si](C)(C)c1nnc(NC(=O)N[C@@H]2c3snnc3[C@@H]2[N+](=O)[O-])s1

conformer	shape	relative energy (kcal/mol)
1	C1-Si2-C5-N6 86°; N7-C8-N9-C10 -2°; C8-N9-C10-O11 -179°; N9-C10-N12-C13 -176°; C10-N12-C13-C14 -156°; hydrogen bond N12-H···N7 1.90 Å	0.00
2	C1-Si2-C5-N6 74°; N7-C8-N9-C10 178°; C8-N9-C10-O11 0°; N9-C10-N12-C13 -171°; C10-N12-C13-C14 -155°; hydrogen bond N12-H···O22 2.25 Å	1.98
3	C1-Si2-C5-N6 -66°; N7-C8-N9-C10 178°; C8-N9-C10-O11 2°; N9-C10-N12-C13 -172°; C10-N12-C13-C14 -152°; hydrogen bond N12-H···O22 2.24 Å	1.99
4	C1-Si2-C5-N6 -29°; N7-C8-N9-C10 8°; C8-N9-C10-O11 -179°; N9-C10-N12-C13 -179°; C10-N12-C13-C14 -53°; hydrogen bond N12-H···N7 1.92 Å	2.22
5	C1-Si2-C5-N6 -110°; N7-C8-N9-C10 3°; C8-N9-C10-O11 -177°; N9-C10-N12-C13 -177°; C10-N12-C13-C14 -55°; hydrogen bond N12-H···N7 1.92 Å	2.24